Electron affinities of radicals (calculated, isolated molecules, 298.15 K, machine-learned potential, ±2 kJ/mol)

radical: anion; electron affinity (kJ/mol)
[CH2]C(=O)Nc1ccon1: [CH2-]C(=O)Nc1ccon1; 205.0
CC(=O)[N]c1ccon1: CC(=O)[N-]c1ccon1; 301.0